## Electron affinities of radicals (calculated, isolated molecules, 298.15 K, machine-learned potential, ±0.02 eV)

| radical | anion | electron affinity (eV) |
| --- | --- | --- |
| [O]CC1CCCC(Br)C1 | [O-]CC1CCCC(Br)C1 | 2.158 |
| [CH2]C(=O)c1ccc(C(N)=O)cc1SC | [CH2-]C(=O)c1ccc(C(N)=O)cc1SC | 2.397 |
| CSc1csc(C[O])n1 | CSc1csc(C[O-])n1 | 2.652 |
| C#CC(=O)C(=O)C([CH2])=O | C#CC(=O)C(=O)C([CH2-])=O | 2.837 |
| [C]#CCOCOC | [C-]#CCOCOC | 3.187 |
| CSc1cc(C([NH])=O)ccc1C(C)=O | CSc1cc(C([NH-])=O)ccc1C(C)=O | 3.336 |
| O=C([SiH3])C(=O)[S] | O=C([SiH3])C(=O)[S-] | 3.484 |
| [O]C(=O)c1cccc(C=CCF)c1 | O=C([O-])c1cccc(C=CCF)c1 | 3.764 |
| C[Si](C)(CC=O)C1=C(C(=O)NC=O)N=C(Br)[N]1 | C[Si](C)(CC=O)c1[n-]c(Br)nc1C(=O)NC=O | 4.165 |
| [C]#CC(=O)C(=O)C(C)=O | [C-]#CC(=O)C(=O)C(C)=O | 4.200 |